Reaction enthalpies from bond strengths (calculated, isolated molecules, 298.15 K, bond dissociation enthalpies in kcal/mol, ±0.5 kcal/mol):

Cc1ccc2ccc(Br)cc2n1 + O -> Oc1ccc2ccc(Br)cc2n1 + C: ΔH -2.0 kcal/mol
  broken: C-C in Cc1ccc2ccc(Br)cc2n1 99.5, O-H in O 118.6
  formed: C-O in Oc1ccc2ccc(Br)cc2n1 115.4, C-H in C 104.7

O=C(O)CCC1CC1 + F -> FCCC1CC1 + O=CO: ΔH 18.1 kcal/mol
  broken: C-C in O=C(O)CCC1CC1 93.4, F-H in F 136.3
  formed: C-F in FCCC1CC1 113.2, C-H in O=CO 98.4